## Conformers (computed, isolated molecules, atoms numbered as in the SMILES, hydrogens last, from a machine-learned potential, ±0.4 kJ/mol)

### Cn1nnc(C(=O)[C@@H](O)c2cc(CCO)[nH]n2)c1O

conformer: shape | energy above the lowest (kJ/mol)
- 1: N4-C5-C6-O7 2°; C5-C6-C8-O9 165°; C6-C8-O9-H24 7°; C6-C8-C10-C11 -94°; C11-C12-C13-C14 142°; hydrogen bond O9-H···O7 1.90 Å; hydrogen bond N16-H···O15 2.14 Å; hydrogen bond O19-H···N17 1.64 Å | 0.00
- 2: N4-C5-C6-O7 178°; C5-C6-C8-O9 155°; C6-C8-O9-H24 85°; C6-C8-C10-C11 77°; C11-C12-C13-C14 -133°; hydrogen bond O9-H···N17 2.21 Å; hydrogen bond N16-H···O15 2.21 Å; hydrogen bond O19-H···O7 1.91 Å | 7.28
- 3: N4-C5-C6-O7 177°; C5-C6-C8-O9 167°; C6-C8-O9-H24 21°; C6-C8-C10-C11 152°; C11-C12-C13-C14 -142°; hydrogen bond O9-H···O7 2.06 Å; hydrogen bond N16-H···O15 2.18 Å; hydrogen bond O19-H···O7 1.96 Å | 8.09
- 4: N4-C5-C6-O7 177°; C5-C6-C8-O9 164°; C6-C8-O9-H24 33°; C6-C8-C10-C11 117°; C11-C12-C13-C14 -144°; hydrogen bond O9-H···O7 2.17 Å; hydrogen bond N16-H···O15 2.17 Å; hydrogen bond O19-H···O7 1.94 Å | 9.83
- 5: N4-C5-C6-O7 179°; C5-C6-C8-O9 156°; C6-C8-O9-H24 77°; C6-C8-C10-C11 78°; C11-C12-C13-C14 91°; hydrogen bond O19-H···O7 1.92 Å | 12.35

### CC(=O)Nc1cnc(/C(F)=C(/Nc2nccnn2)C(F)(F)F)nc1

- 1: C1-C2-N4-C5 178°; C2-N4-C5-C6 -2°; N7-C8-C9-F10 36°; C9-C11-N12-C13 50°; C11-N12-C13-N14 4° | 0.00
- 2: C1-C2-N4-C5 178°; C2-N4-C5-C6 175°; N7-C8-C9-F10 35°; C9-C11-N12-C13 53°; C11-N12-C13-N14 179° | 2.69
- 3: C1-C2-N4-C5 -180°; C2-N4-C5-C6 -1°; N7-C8-C9-F10 32°; C9-C11-N12-C13 129°; C11-N12-C13-N14 4° | 6.33
- 4: C1-C2-N4-C5 177°; C2-N4-C5-C6 176°; N7-C8-C9-F10 -36°; C9-C11-N12-C13 -129°; C11-N12-C13-N14 -6° | 6.54
- 5: C1-C2-N4-C5 179°; C2-N4-C5-C6 2°; N7-C8-C9-F10 -147°; C9-C11-N12-C13 128°; C11-N12-C13-N14 6° | 6.59

### C=C(C)[C@@H](C=O)/C=C\C(=O)OC

- 1: C1-C2-C4-C5 -28°; C2-C4-C5-O6 117°; C2-C4-C7-C8 101°; C7-C8-C9-O10 -5°; C8-C9-O11-C12 -180° | 0.00
- 2: C1-C2-C4-C5 111°; C2-C4-C5-O6 113°; C2-C4-C7-C8 91°; C7-C8-C9-O10 1°; C8-C9-O11-C12 -180° | 1.10
- 3: C1-C2-C4-C5 -89°; C2-C4-C5-O6 128°; C2-C4-C7-C8 76°; C7-C8-C9-O10 0°; C8-C9-O11-C12 -180° | 3.61